## Heats of reaction (computed, gas phase, 298.15 K, from a machine-learned potential, ±3 kJ/mol)

reaction: type, heat of reaction (kJ/mol), Gibbs energy of reaction (kJ/mol)
N#Cc1ccc(CC(=O)CCCl)cc1 + CN -> CN=C(CCCl)Cc1ccc(C#N)cc1 + O: imine formation with methylamine, -3.4, 2.6
N#Cc1ccc(CC(=O)CCCl)cc1 + O -> N#Cc1ccc(CC(O)(O)CCCl)cc1: hydration of the carbonyl group, -32.7, 17.9
N#Cc1ccc(CC(=O)CO)cc1 + ClCl -> N#Cc1ccc(CC(=O)CO)cc1Cl + Cl: chlorination of the aromatic ring, -113.3, -110.2
N#Cc1ccc(CC(=O)CO)cc1 + ClCl -> N#Cc1ccc(CC(=O)C(O)Cl)cc1 + Cl: chlorination of a saturated carbon, -132.3, -127.8
NC(=O)CC(=O)CC(F)(F)F + CO -> COC(O)(CC(N)=O)CC(F)(F)F: addition of methanol to the carbonyl group, -58.9, -0.7
NC(=O)CC(=O)CC(F)(F)F + O -> N + O=C(O)CC(=O)CC(F)(F)F: hydrolysis of the C(=O)-N bond, 6.9, 7.6
NC(=O)CC(=O)CC1CCC1 + [H][H] -> CCC(C)CC(=O)CC(N)=O: opening of the four-membered ring with hydrogen, -146.6, -116.1
NC(=O)CC(=O)CC1CCC1 + CN -> CN=C(CC(N)=O)CC1CCC1 + O: imine formation with methylamine, -3.5, 1.5
NC(=O)CC(=O)CCc1ccccc1 + ClCl -> NC(=O)CC(=O)CC(Cl)c1ccccc1 + Cl: chlorination of a saturated carbon, -117.2, -116.8
NC(=O)CC(=O)CCc1ccccc1 + O[N+](=O)[O-] -> NC(=O)CC(=O)CCc1ccc([N+](=O)[O-])cc1 + O: nitration of the aromatic ring with nitric acid, -127.8, -122.6
NC(=O)CC(=O)COS(=O)(=O)O + C#N -> N#CC(O)(COS(=O)(=O)O)CC(N)=O: addition of hydrogen cyanide to the carbonyl group, -34.9, 12.9
NC(=O)CC(=O)COS(=O)(=O)O + ClCl -> NC(=O)CC(=O)C(Cl)OS(=O)(=O)O + Cl: chlorination of a saturated carbon, -108.1, -106.2
NC(=O)CC(=O)CS + ClCl -> NC(=O)CC(=O)C(S)Cl + Cl: chlorination of a saturated carbon, -105.6, -104.2
NC(=O)CC(=O)CS + NO -> NC(=O)CC(CS)=NO + O: oxime formation, -51.1, -42.2
NC(=O)CC(=O)C[N+](=O)[O-] + O -> NC(=O)CC(O)(O)C[N+](=O)[O-]: hydration of the carbonyl group, -53.4, -2.1
NC(=O)CC(=O)C[N+](=O)[O-] + C -> CCC(N)=O + O=CC[N+](=O)[O-]: exchange of groups with methane, 40.2, 24.2